Calculated effects of one substituent (isolated molecules, 298.15 K, machine-learned potential, ±2 kJ/mol)

**Bond dissociation enthalpy**

substituent: molecule, product, bond dissociation enthalpy (kJ/mol)
- dimethylamino: CC(C)c1ccc(N(C)C)nc1, CC(C)c1c[c]c(N(C)C)nc1 + [H], 463.5
- tert-butyl: CC(C)c1ccc(C(C)(C)C)nc1, CC(C)c1c[c]c(C(C)(C)C)nc1 + [H], 464.6
- phenyl: CC(C)c1ccc(-c2ccccc2)nc1, CC(C)c1c[c]c(-c2ccccc2)nc1 + [H], 465.5
- ethyl: CCc1ccc(C(C)C)cn1, CCc1[c]cc(C(C)C)cn1 + [H], 470.1
- isopropyl: CC(C)c1ccc(C(C)C)nc1, CC(C)c1c[c]c(C(C)C)nc1 + [H], 470.3
- aminomethyl: CC(C)c1ccc(CN)nc1, CC(C)c1c[c]c(CN)nc1 + [H], 470.7
- benzyl: CC(C)c1ccc(Cc2ccccc2)nc1, CC(C)c1c[c]c(Cc2ccccc2)nc1 + [H], 471.0
- hydroxymethyl: CC(C)c1ccc(CO)nc1, CC(C)c1c[c]c(CO)nc1 + [H], 472.5
- mercapto: CC(C)c1ccc(S)nc1, CC(C)c1c[c]c(S)nc1 + [H], 473.6
- ethynyl: C#Cc1ccc(C(C)C)cn1, C#Cc1[c]cc(C(C)C)cn1 + [H], 475.0
- acetamido: CC(=O)Nc1ccc(C(C)C)cn1, CC(=O)Nc1[c]cc(C(C)C)cn1 + [H], 476.8
- bromo: CC(C)c1ccc(Br)nc1, CC(C)c1c[c]c(Br)nc1 + [H], 476.9
- chloro: CC(C)c1ccc(Cl)nc1, CC(C)c1c[c]c(Cl)nc1 + [H], 477.6
- methoxy: COc1ccc(C(C)C)cn1, COc1[c]cc(C(C)C)cn1 + [H], 478.0
- hydroxy: CC(C)c1ccc(O)nc1, CC(C)c1c[c]c(O)nc1 + [H], 478.8
- methoxycarbonyl: COC(=O)c1ccc(C(C)C)cn1, COC(=O)c1[c]cc(C(C)C)cn1 + [H], 479.0
- fluoro: CC(C)c1ccc(F)nc1, CC(C)c1c[c]c(F)nc1 + [H], 479.5
- acetyl: CC(=O)c1ccc(C(C)C)cn1, CC(=O)c1[c]cc(C(C)C)cn1 + [H], 479.7
- formyl: CC(C)c1ccc(C=O)nc1, CC(C)c1c[c]c(C=O)nc1 + [H], 480.2
- carbamoyl: CC(C)c1ccc(C(N)=O)nc1, CC(C)c1c[c]c(C(N)=O)nc1 + [H], 482.2

**Hydrolysis of the C(=O)-N bond with O**

substituent: molecule, product, reaction enthalpy (kJ/mol)
- cyano: N#CN(C(=O)O)c1ccc(Cl)cc1, N#CNc1ccc(Cl)cc1 + O=C(O)O, -13.2
- propynyl: CC#CN(C(=O)O)c1ccc(Cl)cc1, CC#CNc1ccc(Cl)cc1 + O=C(O)O, -3.5
- methyl: CN(C(=O)O)c1ccc(Cl)cc1, CNc1ccc(Cl)cc1 + O=C(O)O, 14.9
- ethyl: CCN(C(=O)O)c1ccc(Cl)cc1, CCNc1ccc(Cl)cc1 + O=C(O)O, 17.3
- benzyl: O=C(O)N(Cc1ccccc1)c1ccc(Cl)cc1, Clc1ccc(NCc2ccccc2)cc1 + O=C(O)O, 19.6
- H: O=C(O)Nc1ccc(Cl)cc1, Nc1ccc(Cl)cc1 + O=C(O)O, 20.8

**Oxime formation with NO**

- nitro: N#CCC(=O)C[N+](=O)[O-], N#CCC(C[N+](=O)[O-])=NO + O, -62.2
- trifluoromethyl: N#CCC(=O)CC(F)(F)F, N#CCC(CC(F)(F)F)=NO + O, -56.0
- chloro: N#CCC(=O)CCl, N#CCC(CCl)=NO + O, -54.9
- cyano: N#CCC(=O)CC#N, N#CCC(CC#N)=NO + O, -52.4
- methoxycarbonyl: COC(=O)CC(=O)CC#N, COC(=O)CC(CC#N)=NO + O, -52.3
- acetamido: CC(=O)NCC(=O)CC#N, CC(=O)NCC(CC#N)=NO + O, -51.2
- acetoxy: CC(=O)OCC(=O)CC#N, CC(=O)OCC(CC#N)=NO + O, -50.2
- methylthio: CSCC(=O)CC#N, CSCC(CC#N)=NO + O, -49.9
- H: CC(=O)CC#N, CC(CC#N)=NO + O, -49.2
- phenyl: N#CCC(=O)Cc1ccccc1, N#CCC(Cc1ccccc1)=NO + O, -48.9
- dimethylamino: CN(C)CC(=O)CC#N, CN(C)CC(CC#N)=NO + O, -48.5
- allyl: C=CCCC(=O)CC#N, C=CCCC(CC#N)=NO + O, -47.9
- 4-methylphenyl: Cc1ccc(CC(=O)CC#N)cc1, Cc1ccc(CC(CC#N)=NO)cc1 + O, -47.2
- dihydroxyboryl: N#CCC(=O)CB(O)O, N#CCC(CB(O)O)=NO + O, -46.6
- aminomethyl: N#CCC(=O)CCN, N#CCC(CCN)=NO + O, -45.7
- carboxymethyl: N#CCC(=O)CCC(=O)O, N#CCC(CCC(=O)O)=NO + O, -44.7
- hydroxy: N#CCC(=O)CO, N#CCC(CO)=NO + O, -39.1